Calculated reaction thermochemistry (isolated molecules, 298.15 K, ±0.03 eV)

reaction	heat of reaction (eV)	Gibbs energy of reaction (eV)
CC(=O)NCC(=O)OCCO + water, O = CC(=O)NCC(=O)O + ethylene glycol, OCCO	0.163	0.098
CC(=O)NCC(=O)OCCO = CC(=O)NCC(=O)OCC=O + hydrogen, [H][H]	0.872	0.509
CC(=O)NCC(=O)OCCO + chlorine, ClCl = CC(=O)NC(Cl)C(=O)OCCO + hydrogen chloride, Cl	-1.157	-1.055
CC(=O)NCC(=O)OCCO + methane, C = ethanol, CCO + COC(=O)CNC(C)=O	0.229	0.124
CC(=O)NCC(=O)OCCO + chlorine, ClCl = O=C(CCl)NCC(=O)OCCO + hydrogen chloride, Cl	-1.111	-1.020
CC(=O)NCC(=O)OCCO + methane, C = ethane, CC + O=CNCC(=O)OCCO	0.403	0.409
CC(=O)NCC(=O)OCCO = C=COC(=O)CNC(C)=O + water, O	0.399	-0.090
CC(=O)NCC(=O)OCCO + water, O = acetic acid, CC(=O)O + NCC(=O)OCCO	0.230	0.181
CC(=O)CCCOC=O + hydrogen peroxide, OO = CC(=O)CCCOC(=O)O + water, O	-3.499	-3.472
CC(=O)CCCOC=O + hydroxylamine, NO = CC(CCCOC=O)=NO + water, O	-0.392	-0.329
CC(=O)CCCOC=O + hydrogen, [H][H] = CC(O)CCCOC=O	-0.496	-0.139
CC(=O)CCCOC=O + methanol, CO = COC(C)(O)CCCOC=O	-0.295	0.282
CC(=O)CCCOC=O + methylamine, CN = CN=C(C)CCCOC=O + water, O	0.089	0.109
CC(=O)CCCOC=O + water, O = CC(O)(O)CCCOC=O	-0.215	0.329
CC(=O)CCCOC=O + methane, C = acetone, CC(C)=O + CCCOC=O	0.176	0.031
CC(=O)CCCOC=O + methane, C = CCCC(C)=O + methyl formate, COC=O	0.291	0.153
CC1CC(CO)CO1 = C=C1COC(C)C1 + water, O	0.377	-0.146
CC1CC(CO)CO1 + chlorine, ClCl = CC1OCC(CO)C1Cl + hydrogen chloride, Cl	-1.275	-1.298
CC1CC(CO)CO1 = CC1CC(C=O)CO1 + hydrogen, [H][H]	0.792	0.379
CC1CC(CO)CO1 + chlorine, ClCl = OCC1COC(CCl)C1 + hydrogen chloride, Cl	-1.147	-1.168
CC1CC(CO)CO1 + methane, C = CC1COC(C)C1 + methanol, CO	0.302	0.166
NCC1CCCCC1F + chlorine, ClCl = NCC1CC(Cl)CCC1F + hydrogen chloride, Cl	-1.413	-1.383
NCC1CCCCC1F + methane, C = CC1CCCCC1F + methylamine, CN	0.179	0.093
NCC1CCCCC1F + chlorine, ClCl = NCC1CCCC(Cl)C1F + hydrogen chloride, Cl	-1.331	-1.300
O=[N+]([O-])c1ccc2nc(Br)[nH]c2c1 + 3 hydrogen, [H][H] = Nc1ccc2nc(Br)[nH]c2c1 + 2 water, O	-4.695	-4.562
O=[N+]([O-])c1ccc2nc(Br)[nH]c2c1 + chlorine, ClCl = O=[N+]([O-])c1cc(Cl)c2nc(Br)[nH]c2c1 + hydrogen chloride, Cl	-1.155	-1.134
O=[N+]([O-])c1ccc2nc(Br)[nH]c2c1 + nitric acid, O[N+](=O)[O-] = O=[N+]([O-])c1cc([N+](=O)[O-])c2nc(Br)[nH]c2c1 + water, O	-0.965	-0.907
O=[N+]([O-])c1ccc2nc(Br)[nH]c2c1 + chlorine, ClCl = O=[N+]([O-])c1cc2[nH]c(Br)nc2cc1Cl + hydrogen chloride, Cl	-0.904	-0.886
O=[N+]([O-])c1ccc2nc(Br)[nH]c2c1 + nitric acid, O[N+](=O)[O-] = O=[N+]([O-])c1cc2nc(Br)[nH]c2cc1[N+](=O)[O-] + water, O	-0.806	-0.741
O=[N+]([O-])c1ccc2nc(Br)[nH]c2c1 + hydrogen chloride, Cl = O=[N+]([O-])c1ccc2nc(Cl)[nH]c2c1 + hydrogen bromide, Br	0.027	0.027
CCc1nc(SC)c[nH]1 + hydrogen peroxide, OO = CCc1nc(S(C)=O)c[nH]1 + water, O	-2.210	-2.135
CCc1nc(SC)c[nH]1 + nitric acid, O[N+](=O)[O-] = CCc1nc(SC)c([N+](=O)[O-])[nH]1 + water, O	-1.353	-1.268
CCc1nc(SC)c[nH]1 + methane, C = ethane, CC + CSc1c[nH]c(C)n1	0.101	0.046
CCc1nc(SC)c[nH]1 + chlorine, ClCl = CSc1c[nH]c(CCCl)n1 + hydrogen chloride, Cl	-1.284	-1.236
CCc1nc(SC)c[nH]1 + chlorine, ClCl = CCc1nc(SC)c(Cl)[nH]1 + hydrogen chloride, Cl	-1.126	-1.106
CCc1nc(SC)c[nH]1 + chlorine, ClCl = CCc1nc(SCCl)c[nH]1 + hydrogen chloride, Cl	-1.218	-1.176
N=C(N)CCC(=O)O + hydrogen, [H][H] = NC(N)CCC(=O)O	-0.485	-0.122
N=C(N)CCC(=O)O + methanol, CO = COC(=O)CCC(=N)N + water, O	-0.195	-0.149
N=C(N)CCC(=O)O = CCC(=N)N + carbon dioxide, O=C=O	-0.191	-0.691
N=C(N)CCC(=O)O + methane, C = CCCC(=N)N + formic acid, O=CO	0.501	0.387
N=C(N)CCC(=O)O + methylamine, CN = CNC(=O)CCC(=N)N + water, O	-0.294	-0.282
N=C(N)CCC(=O)O + chlorine, ClCl = N=C(N)C(Cl)CC(=O)O + hydrogen chloride, Cl	-1.173	-1.136
N=C(N)CCC(=O)O + methane, C = acetic acid, CC(=O)O + CCC(=N)N	0.203	0.049
N=C(N)CCC(=O)O + chlorine, ClCl = N=C(N)CC(Cl)C(=O)O + hydrogen chloride, Cl	-1.099	-1.081
CSc1ccnc(OC(C)=O)c1 + chlorine, ClCl = CSc1ccnc(OC(C)=O)c1Cl + hydrogen chloride, Cl	-1.072	-1.052
CSc1ccnc(OC(C)=O)c1 + water, O = acetic acid, CC(=O)O + CSc1ccnc(O)c1	-0.323	-0.370
CSc1ccnc(OC(C)=O)c1 + nitric acid, O[N+](=O)[O-] = CSc1cc(OC(C)=O)nc([N+](=O)[O-])c1 + water, O	-1.207	-1.144
CSc1ccnc(OC(C)=O)c1 + methane, C = ethane, CC + CSc1ccnc(OC=O)c1	0.406	0.381
CSc1ccnc(OC(C)=O)c1 + hydrogen peroxide, OO = CC(=O)Oc1cc(S(C)=O)ccn1 + water, O	-2.105	-2.047
CSc1ccnc(OC(C)=O)c1 + nitric acid, O[N+](=O)[O-] = CSc1cc(OC(C)=O)ncc1[N+](=O)[O-] + water, O	-0.922	-0.866
CSc1ccnc(OC(C)=O)c1 + chlorine, ClCl = CC(=O)Oc1cc(SCCl)ccn1 + hydrogen chloride, Cl	-1.119	-1.080
CSc1ccnc(OC(C)=O)c1 + chlorine, ClCl = CSc1ccnc(OC(=O)CCl)c1 + hydrogen chloride, Cl	-0.989	-0.950
CC(=O)NC=C(c1ccc(F)cc1)C1CC1 + hydrogen chloride, Cl = CC(=O)NC(Cl)C(c1ccc(F)cc1)C1CC1	-0.393	0.081
CC(=O)NC=C(c1ccc(F)cc1)C1CC1 + methane, C = CC(=O)NC=Cc1ccc(F)cc1 + methylcyclopropane, CC1CC1	0.267	0.154
CC(=O)NC=C(c1ccc(F)cc1)C1CC1 + hydrogen, [H][H] = CC(=O)NCC(c1ccc(F)cc1)C1CC1	-1.007	-0.635
CC(=O)NC=C(c1ccc(F)cc1)C1CC1 + hydrogen, [H][H] = CCCC(=CNC(C)=O)c1ccc(F)cc1	-1.537	-1.213
CC(=O)NC=C(c1ccc(F)cc1)C1CC1 + hydrogen bromide, Br = CC(=O)NCC(Br)(c1ccc(F)cc1)C1CC1	-0.527	-0.013
CC(=O)NC=C(c1ccc(F)cc1)C1CC1 + water, O = CC(=O)NCC(O)(c1ccc(F)cc1)C1CC1	-0.406	0.136
CC(=O)NC=C(c1ccc(F)cc1)C1CC1 + 1,3-butadiene, C=CC=C = CC(=O)NC1CC=CCC1(c1ccc(F)cc1)C1CC1	-1.448	-0.753
CC(=O)NC=C(c1ccc(F)cc1)C1CC1 + chlorine, ClCl = CC(=O)NC=C(c1ccc(F)c(Cl)c1)C1CC1 + hydrogen chloride, Cl	-1.172	-1.143
Clc1nc(Cc2ccccc2)cs1 + nitric acid, O[N+](=O)[O-] = O=[N+]([O-])c1cccc(Cc2csc(Cl)n2)c1 + water, O	-1.347	-1.269
Clc1nc(Cc2ccccc2)cs1 + chlorine, ClCl = Clc1nc(C(Cl)c2ccccc2)cs1 + hydrogen chloride, Cl	-1.212	-1.180
Clc1nc(Cc2ccccc2)cs1 + methane, C = toluene, Cc1ccccc1 + Cc1csc(Cl)n1	0.088	-0.056
Clc1nc(Cc2ccccc2)cs1 + chlorine, ClCl = Clc1nc(Cc2ccccc2)c(Cl)s1 + hydrogen chloride, Cl	-1.087	-1.061
Clc1nc(Cc2ccccc2)cs1 + nitric acid, O[N+](=O)[O-] = O=[N+]([O-])c1ccccc1Cc1csc(Cl)n1 + water, O	-1.271	-1.180
Clc1nc(Cc2ccccc2)cs1 + chlorine, ClCl = Clc1cccc(Cc2csc(Cl)n2)c1 + hydrogen chloride, Cl	-1.286	-1.251
CCCC=Cc1cccc(CC)c1 + chlorine, ClCl = CCCC=Cc1cc(Cl)cc(CC)c1 + hydrogen chloride, Cl	-1.296	-1.269
CCCC=Cc1cccc(CC)c1 + 1,3-butadiene, C=CC=C = CCCC1CC=CCC1c1cccc(CC)c1	-1.599	-0.937
CCCC=Cc1cccc(CC)c1 + water, O = CCCCC(O)c1cccc(CC)c1	-0.333	0.164
CCCC=Cc1cccc(CC)c1 + chlorine, ClCl = CCc1cccc(C=CC(Cl)CC)c1 + hydrogen chloride, Cl	-1.357	-1.319
CCCC=Cc1cccc(CC)c1 + chlorine, ClCl = CCCC=Cc1cccc(C(C)Cl)c1 + hydrogen chloride, Cl	-1.312	-1.281
CCCC=Cc1cccc(CC)c1 + methane, C = C=Cc1cccc(CC)c1 + butane, CCCC	0.227	0.146
CCCC=Cc1cccc(CC)c1 + hydrogen bromide, Br = CCCCC(Br)c1cccc(CC)c1	-0.637	-0.158
CCCC=Cc1cccc(CC)c1 + hydrogen chloride, Cl = CCCCC(Cl)c1cccc(CC)c1	-0.542	-0.064
COC(=O)CC(N)(C#N)CO + methane, C = CCC(=O)OC + N#CC(N)CO	0.268	0.126
COC(=O)CC(N)(C#N)CO + methane, C = hydrogen cyanide, C#N + COC(=O)CC(C)(N)CO	0.252	0.247
COC(=O)CC(N)(C#N)CO + chlorine, ClCl = COC(=O)C(Cl)C(N)(C#N)CO + hydrogen chloride, Cl	-0.945	-0.923
COC(=O)CC(N)(C#N)CO = COC(=O)CC(N)(C#N)C=O + hydrogen, [H][H]	1.009	0.613
COC(=O)CC(N)(C#N)CO + chlorine, ClCl = COC(=O)CC(N)(C#N)C(O)Cl + hydrogen chloride, Cl	-1.272	-1.242
COC(=O)CC(N)(C#N)CO + water, O = methanol, CO + N#CC(N)(CO)CC(=O)O	0.236	0.180
COC(=O)CC(N)(C#N)CO + water, O = COC(=O)CC(N)(CO)C(N)=O	-0.886	-0.387